Computed positions (Å) and forces (eV/Å, ±0.009), a distorted molecule. Atoms in the order of the SMILES, hydrogens last

C=CC[C@@H]1COC(=O)[C@H]1[S@](C)=O

Energy above the relaxed shape: 0.280 eV

atom x y z Fx Fy Fz
C1 -2.077 1.575 -0.993 2.729 -5.552 2.739
C2 -2.338 1.042 0.251 -0.127 1.393 -1.704
C3 -1.785 -0.197 0.892 0.076 0.090 -0.238
C4 -0.652 -0.877 0.132 0.034 -0.004 0.003
C5 -0.185 -2.154 0.833 -0.010 -0.036 0.009
O6 0.864 -1.757 1.737 -0.020 -0.016 -0.013
C7 1.383 -0.572 1.364 0.020 0.028 0.020
O8 2.319 -0.067 1.917 -0.012 -0.007 -0.006
C9 0.621 -0.038 0.168 0.004 0.023 -0.019
S10 1.610 -0.334 -1.350 -0.014 -0.007 -0.001
C11 2.753 1.017 -1.088 0.019 -0.005 -0.022
O12 0.733 0.041 -2.483 0.002 -0.005 0.008
H13 -1.323 1.021 -1.619 -0.893 0.932 0.356
H14 -2.514 2.400 -1.334 -1.729 3.181 -1.250
H15 -3.060 1.584 0.852 -0.029 -0.071 0.147
H16 -1.449 0.041 1.908 -0.010 0.031 -0.027
H17 -2.599 -0.917 1.015 -0.025 0.007 -0.008
H18 -0.961 -1.084 -0.892 -0.002 0.001 -0.010
H19 -0.963 -2.624 1.428 0.010 0.003 -0.007
H20 0.230 -2.881 0.135 -0.005 0.016 0.007
H21 0.451 1.035 0.244 -0.004 -0.011 -0.002
H22 3.237 0.891 -0.121 0.003 0.001 0.009
H23 3.480 0.979 -1.896 -0.009 0.003 0.013
H24 2.188 1.947 -1.130 -0.009 0.008 -0.004